Computed geometry (isolated molecules, Å, at the energy minimum):

C[C@@H]1CCN[C@@H]1/C=C/c1cc(/C=N/c2cccnc2)nnn1, C16H18N6

40
C16H18N6
C 4.8767 -0.9393 1.4084
C 4.8662 -0.5763 -0.0652
C 4.6060 0.8971 -0.3608
C 4.3429 0.8798 -1.8565
N 3.5294 -0.3308 -2.0385
C 3.7854 -1.2687 -0.9355
C 2.5408 -1.5830 -0.1564
C 1.3601 -0.9871 -0.3479
C 0.1667 -1.2956 0.4366
C -1.0295 -0.6299 0.2307
C -2.0815 -1.0105 1.0441
C -3.4162 -0.3966 0.9665
N -3.6453 0.5362 0.1284
C -4.9465 1.0663 0.0615
C -5.1054 2.4371 -0.1203
C -6.3902 2.9500 -0.1879
C -7.4673 2.0737 -0.1005
N -7.3308 0.7524 0.0300
C -6.0922 0.2676 0.1071
N -1.9540 -1.9684 1.9691
N -0.7840 -2.5738 2.1178
N 0.2562 -2.2564 1.3835
H 5.6916 -0.4243 1.9163
H 5.0152 -2.0102 1.5581
H 3.9433 -0.6505 1.8915
H 5.8356 -0.8345 -0.5016
H 3.7161 1.2303 0.1781
H 5.4401 1.5388 -0.0823
H 3.8034 1.7589 -2.2070
H 5.2950 0.8281 -2.3959
H 3.6856 -0.7623 -2.9352
H 4.1804 -2.2188 -1.3088
H 2.6207 -2.3409 0.6141
H 1.2637 -0.2382 -1.1233
H -1.1503 0.1444 -0.5126
H -4.1556 -0.7782 1.6726
H -4.2321 3.0694 -0.1929
H -6.5603 4.0090 -0.3135
H -8.4823 2.4446 -0.1486
H -5.9976 -0.8096 0.1769

Rotational constants (GHz): 0.620, 0.093, 0.084

C[C@@H]1CCN[C@@H]1/C=C/c1cc(/C=N\c2cccnc2)nnn1, C16H18N6

40
C16H18N6
C -1.7982 -2.5814 -3.4446
C -0.4009 -2.7747 -2.8833
C -0.3593 -3.2566 -1.4348
C 1.0641 -2.9131 -0.9648
N 1.5957 -1.9038 -1.9115
C 0.5004 -1.5216 -2.8058
C -0.2475 -0.3283 -2.2902
C 0.0849 0.3285 -1.1749
C -0.6658 1.4675 -0.6536
C -0.2353 2.1525 0.4737
C -1.0338 3.2016 0.8917
C -0.7703 4.0961 2.0492
N -0.1017 3.8681 3.1094
C 0.4300 2.5943 3.3774
C 1.8018 2.4197 3.5239
C 2.2763 1.1465 3.8040
C 1.3662 0.1067 3.9589
N 0.0436 0.2732 3.8701
C -0.4058 1.4943 3.5900
N -2.1389 3.5486 0.2137
N -2.5025 2.8554 -0.8517
N -1.7998 1.8316 -1.2840
H -1.7707 -2.1404 -4.4416
H -2.3952 -1.9327 -2.8037
H -2.3140 -3.5381 -3.5190
H 0.1381 -3.4957 -3.5061
H -1.0965 -2.7027 -0.8511
H -0.5877 -4.3165 -1.3384
H 1.0562 -2.5111 0.0482
H 1.7096 -3.7906 -0.9639
H 2.3324 -2.3180 -2.4621
H 0.8996 -1.2720 -3.7924
H -1.1108 0.0030 -2.8544
H 0.9603 0.0187 -0.6175
H 0.6743 1.8700 0.9814
H -1.2296 5.0746 1.9473
H 2.4685 3.2617 3.4021
H 3.3355 0.9607 3.9059
H 1.7071 -0.8970 4.1731
H -1.4804 1.6211 3.5297

Rotational constants (GHz): 0.416, 0.171, 0.133

C[C@@H]1CCN[C@@H]1/C=C\c1cc(/C=N/c2cccnc2)nnn1, C16H18N6

40
C16H18N6
C 0.3981 -4.6618 0.5510
C -0.1513 -3.8751 1.7321
C -0.7387 -4.8112 2.8142
C -2.1489 -4.2879 3.0685
N -2.5111 -3.7474 1.7600
C -1.3464 -2.9464 1.3746
C -1.4453 -2.5546 -0.0621
C -0.9349 -1.4744 -0.6737
C -0.1238 -0.4179 -0.0750
C 0.0439 0.8002 -0.7179
C 0.8136 1.7346 -0.0538
C 1.0820 3.0798 -0.5832
N 0.6472 3.4158 -1.7329
C 0.9519 4.7000 -2.2215
C 2.1520 5.3669 -1.9846
C 2.3236 6.6273 -2.5370
C 1.2984 7.1710 -3.3021
N 0.1505 6.5349 -3.5544
C -0.0010 5.3208 -3.0318
N 1.3699 1.4767 1.1386
N 1.1988 0.2896 1.6911
N 0.4781 -0.6492 1.1112
H 0.8422 -4.0064 -0.1977
H 1.1673 -5.3556 0.8908
H -0.3916 -5.2456 0.0758
H 0.6420 -3.2505 2.1389
H -0.1358 -4.8287 3.7200
H -0.7920 -5.8280 2.4248
H -2.1292 -3.5115 3.8451
H -2.8476 -5.0641 3.3745
H -3.3455 -3.1761 1.8093
H -1.2493 -2.0473 1.9931
H -2.0252 -3.2389 -0.6715
H -1.1516 -1.3320 -1.7254
H -0.4008 1.0241 -1.6766
H 1.6504 3.7388 0.0753
H 2.9388 4.9006 -1.4074
H 3.2408 7.1779 -2.3878
H 1.4057 8.1517 -3.7459
H -0.9253 4.8001 -3.2466

Rotational constants (GHz): 1.077, 0.085, 0.082

Brc1cc(OC/C=N/[C@@H]2CC[C@@H]3CCNC[C@@H]32)c2nnoc2c1, C16H19BrN4O2

42
C16H19BrN4O2
Br -1.8258 -3.2699 -3.5054
C -1.9443 -2.7507 -1.6953
C -2.7305 -1.6351 -1.3899
C -2.8422 -1.1802 -0.0831
O -3.6365 -0.1164 0.1316
C -3.4866 0.6028 1.3472
C -2.1169 1.1968 1.5112
N -1.2655 1.1450 0.5797
C 0.0604 1.6708 0.8278
C 0.4109 2.8183 -0.1351
C 1.9323 2.7084 -0.3749
C 2.4039 1.4896 0.4445
C 3.5950 0.7355 -0.1412
C 3.2061 -0.0828 -1.3632
N 2.0917 -0.9564 -1.0155
C 0.9009 -0.1739 -0.7068
C 1.1457 0.6208 0.5715
C -2.1375 -1.9069 0.8913
N -1.9974 -1.7511 2.2617
N -1.2449 -2.6313 2.7244
O -0.7948 -3.4909 1.6509
C -1.3649 -3.0079 0.5406
C -1.2323 -3.4806 -0.7572
H -3.2435 -1.0965 -2.1714
H -3.7101 -0.0312 2.2060
H -4.2348 1.3927 1.2999
H -1.9074 1.6431 2.4908
H 0.1557 2.0195 1.8658
H 0.1165 3.7808 0.2804
H -0.1480 2.6808 -1.0601
H 2.4645 3.6091 -0.0725
H 2.1393 2.5605 -1.4347
H 2.6717 1.8386 1.4456
H 4.3914 1.4375 -0.3989
H 3.9897 0.0506 0.6112
H 4.0489 -0.6953 -1.6820
H 2.9512 0.5883 -2.1982
H 1.8925 -1.5813 -1.7848
H 0.0558 -0.8459 -0.5723
H 0.6359 0.5114 -1.5267
H 1.2291 -0.0842 1.4017
H -0.6253 -4.3323 -1.0145

Rotational constants (GHz): 0.260, 0.163, 0.132

Brc1cc(OC/C=N\[C@@H]2CC[C@@H]3CCNC[C@@H]32)c2nnoc2c1, C16H19BrN4O2

42
C16H19BrN4O2
Br 3.9198 -3.0517 -3.3612
C 2.3916 -2.2357 -4.1077
C 1.4411 -1.7100 -3.2108
C 0.2967 -1.0962 -3.6974
O -0.6824 -0.5545 -2.9559
C -0.5374 -0.6283 -1.5440
C -1.7377 0.0747 -0.9624
N -1.9824 0.2701 0.2661
C -1.0346 -0.2085 1.2584
C -1.7498 -0.7592 2.5026
C -0.8178 -0.4454 3.6926
C 0.4032 0.2795 3.0926
C 1.0790 1.2895 4.0158
C 0.2517 2.5559 4.1719
N -0.0387 3.0968 2.8495
C -0.9048 2.1945 2.0995
C -0.1375 0.9111 1.8027
C 0.1584 -1.0388 -5.0927
N -0.8389 -0.5084 -5.8887
N -0.5651 -0.6716 -7.0895
O 0.7254 -1.3725 -7.1980
C 1.1161 -1.5685 -5.9394
C 2.2767 -2.1922 -5.4821
H 1.6251 -1.7973 -2.1527
H 0.3894 -0.1363 -1.2360
H -0.4978 -1.6750 -1.2283
H -2.4429 0.4515 -1.6994
H -0.3753 -0.9896 0.8591
H -2.7089 -0.2532 2.6004
H -1.9559 -1.8232 2.3988
H -0.5110 -1.3421 4.2286
H -1.3263 0.1948 4.4134
H 1.1395 -0.4784 2.8092
H 1.2638 0.8371 4.9927
H 2.0459 1.5692 3.5940
H 0.8117 3.2974 4.7406
H -0.6694 2.3358 4.7334
H -0.4856 3.9987 2.9380
H -1.2012 2.6735 1.1681
H -1.8282 1.9571 2.6487
H 0.6732 1.1541 1.1115
H 3.0213 -2.6049 -6.1421

Rotational constants (GHz): 0.311, 0.084, 0.071